## Isomers (computed, gas phase, 298.15 K, machine-learned potential, ±1.1 kJ/mol)

### C11H23N3O3S2

isomer: relative enthalpy (kJ/mol)
NN[C@@H]1CCO[C@@H](S(=O)(=O)N[C@@H]2CCCCS2)CC1: 0
NN[C@@H]1CCO[C@H](S(=O)(=O)N[C@H]2CCCCS2)CC1: 10
NN[C@@H]1CCO[C@@H](S(=O)(=O)N[C@H]2CCCCS2)CC1: 18
NN[C@@H]1CCO[C@H](S(=O)(=O)N[C@@H]2CCCCS2)CC1: 6

### C10H18N2O2

COC(=O)[C@@]12CCCC[C@H]1NCNC2: 0
COC(=O)[C@@]12CCCC[C@@H]1NCNC2: 7

### C7H10O4

COCC(=O)/C=C/OC(C)=O: 0
COCC(=O)/C=C\OC(C)=O: 8

### C16H21N3OS

C#Cc1ccc([C@@H](C)[C@@H]2C[C@H](SC)CCN2)nc1/C=N/O: 10
C#Cc1ccc([C@@H](C)[C@@H]2C[C@@H](SC)CCN2)nc1/C=N/O: 8
C#Cc1ccc([C@@H](C)[C@@H]2C[C@@H](SC)CCN2)nc1/C=N\O: 5
C#Cc1ccc([C@@H](C)[C@@H]2C[C@H](SC)CCN2)nc1/C=N\O: 0